## Reaction enthalpies from bond strengths (calculated, isolated molecules, 298.15 K, bond dissociation enthalpies in kJ/mol, from a machine-learned potential, ±2 kJ/mol)

CC(=O)NC1CCCCN1 + water, O -> CC(=O)NC1CCCC(O)N1 + hydrogen, [H][H]: ΔH 60 kJ/mol
  broken: C-H in CC(=O)NC1CCCCN1 391, O-H in water, O 496
  formed: C-O in CC(=O)NC1CCCC(O)N1 392, H-H in hydrogen, [H][H] 435